Conformers, calculated (gas phase, atoms numbered as in the SMILES, hydrogens last, from a machine-learned potential, ±0.1 kcal/mol)

C=C[C@H](OC/C=C/[Si](C)(C)C)c1ccc(F)cc1:

conformer: shape | relative energy (kcal/mol)
1: C1-C2-C3-O4 0°; C2-C3-O4-C5 165°; C3-O4-C5-C6 81°; O4-C5-C6-C7 -136°; C6-C7-Si8-C9 -126° | 0.00
2: C1-C2-C3-O4 -123°; C2-C3-O4-C5 177°; C3-O4-C5-C6 -61°; O4-C5-C6-C7 121°; C6-C7-Si8-C9 -2° | 0.13
3: C1-C2-C3-O4 0°; C2-C3-O4-C5 168°; C3-O4-C5-C6 174°; O4-C5-C6-C7 -3°; C6-C7-Si8-C9 -1° | 0.28
4: C1-C2-C3-O4 6°; C2-C3-O4-C5 89°; C3-O4-C5-C6 81°; O4-C5-C6-C7 7°; C6-C7-Si8-C9 0° | 0.53
5: C1-C2-C3-O4 -125°; C2-C3-O4-C5 167°; C3-O4-C5-C6 175°; O4-C5-C6-C7 -127°; C6-C7-Si8-C9 -121° | 1.14

C=C[C@H](OC/C=C\[Si](C)(C)C)c1ccc(F)cc1:

1: C1-C2-C3-O4 1°; C2-C3-O4-C5 171°; C3-O4-C5-C6 -177°; O4-C5-C6-C7 -130°; C6-C7-Si8-C9 63° | 0.00
2: C1-C2-C3-O4 -125°; C2-C3-O4-C5 171°; C3-O4-C5-C6 -63°; O4-C5-C6-C7 143°; C6-C7-Si8-C9 -68° | 0.17
3: C1-C2-C3-O4 -122°; C2-C3-O4-C5 171°; C3-O4-C5-C6 -177°; O4-C5-C6-C7 5°; C6-C7-Si8-C9 -68° | 0.79
4: C1-C2-C3-O4 -125°; C2-C3-O4-C5 170°; C3-O4-C5-C6 170°; O4-C5-C6-C7 -120°; C6-C7-Si8-C9 -144° | 0.84
5: C1-C2-C3-O4 1°; C2-C3-O4-C5 173°; C3-O4-C5-C6 -178°; O4-C5-C6-C7 141°; C6-C7-Si8-C9 -68° | 1.23

C=C[C@H](OC/C=C\c1ccc(C)cc1)C(=O)O:

1: C1-C2-C3-O4 3°; C2-C3-O4-C5 88°; C3-O4-C5-C6 75°; O4-C5-C6-C7 -122°; C6-C7-C8-C9 -45°; hydrogen bond O17-H···O4 1.89 Å | 0.00
2: C1-C2-C3-O4 -3°; C2-C3-O4-C5 144°; C3-O4-C5-C6 68°; O4-C5-C6-C7 -104°; C6-C7-C8-C9 -56°; hydrogen bond O17-H···O4 2.00 Å | 0.11
3: C1-C2-C3-O4 -119°; C2-C3-O4-C5 75°; C3-O4-C5-C6 -179°; O4-C5-C6-C7 -142°; C6-C7-C8-C9 -37°; hydrogen bond O17-H···O4 1.88 Å | 0.85
4: C1-C2-C3-O4 -131°; C2-C3-O4-C5 176°; C3-O4-C5-C6 -68°; O4-C5-C6-C7 114°; C6-C7-C8-C9 46° | 1.20
5: C1-C2-C3-O4 -1°; C2-C3-O4-C5 145°; C3-O4-C5-C6 65°; O4-C5-C6-C7 -121°; C6-C7-C8-C9 133° | 1.71

C=C[C@H](OC/C=C/c1ccc(C)cc1)C(F)F:

1: C1-C2-C3-O4 -3°; C2-C3-O4-C5 137°; C3-O4-C5-C6 -69°; O4-C5-C6-C7 121°; C6-C7-C8-C9 7° | 0.00
2: C1-C2-C3-O4 -125°; C2-C3-O4-C5 65°; C3-O4-C5-C6 64°; O4-C5-C6-C7 -121°; C6-C7-C8-C9 -2° | 0.10
3: C1-C2-C3-O4 8°; C2-C3-O4-C5 86°; C3-O4-C5-C6 69°; O4-C5-C6-C7 -123°; C6-C7-C8-C9 -15° | 0.13
4: C1-C2-C3-O4 -124°; C2-C3-O4-C5 68°; C3-O4-C5-C6 -180°; O4-C5-C6-C7 -122°; C6-C7-C8-C9 172° | 1.35
5: C1-C2-C3-O4 -124°; C2-C3-O4-C5 74°; C3-O4-C5-C6 176°; O4-C5-C6-C7 122°; C6-C7-C8-C9 -10° | 1.40

C=C[C@H](OC/C=C/c1ccc(C)cc1)C1CCC1:

1: C1-C2-C3-O4 -123°; C2-C3-O4-C5 69°; C3-O4-C5-C6 67°; O4-C5-C6-C7 -123°; C6-C7-C8-C9 -172° | 0.00
2: C1-C2-C3-O4 -128°; C2-C3-O4-C5 70°; C3-O4-C5-C6 179°; O4-C5-C6-C7 0°; C6-C7-C8-C9 -3° | 0.59
3: C1-C2-C3-O4 -127°; C2-C3-O4-C5 69°; C3-O4-C5-C6 175°; O4-C5-C6-C7 125°; C6-C7-C8-C9 -178° | 0.71
4: C1-C2-C3-O4 -122°; C2-C3-O4-C5 71°; C3-O4-C5-C6 179°; O4-C5-C6-C7 -124°; C6-C7-C8-C9 -5° | 1.02
5: C1-C2-C3-O4 12°; C2-C3-O4-C5 82°; C3-O4-C5-C6 -169°; O4-C5-C6-C7 -120°; C6-C7-C8-C9 16° | 1.21

C=C[C@H](OC/C=C/c1ccc(Cl)cc1)[C@H]1CO1:

1: C1-C2-C3-O4 -4°; C2-C3-O4-C5 146°; C3-O4-C5-C6 -71°; O4-C5-C6-C7 122°; C6-C7-C8-C9 -12° | 0.00
2: C1-C2-C3-O4 6°; C2-C3-O4-C5 86°; C3-O4-C5-C6 75°; O4-C5-C6-C7 -119°; C6-C7-C8-C9 13° | 0.10
3: C1-C2-C3-O4 -129°; C2-C3-O4-C5 116°; C3-O4-C5-C6 66°; O4-C5-C6-C7 -125°; C6-C7-C8-C9 156° | 0.23
4: C1-C2-C3-O4 5°; C2-C3-O4-C5 91°; C3-O4-C5-C6 69°; O4-C5-C6-C7 -127°; C6-C7-C8-C9 173° | 0.27
5: C1-C2-C3-O4 -121°; C2-C3-O4-C5 72°; C3-O4-C5-C6 -175°; O4-C5-C6-C7 4°; C6-C7-C8-C9 -170° | 0.40